Conformers, calculated (gas phase, atoms numbered as in the SMILES, hydrogens last, from a machine-learned potential, ±0.1 kcal/mol):

COCCC(=O)O:

conformer,shape,ΔE (kcal/mol)
1,C1-O2-C3-C4 172°; O2-C3-C4-C5 -71°; C3-C4-C5-O6 -30°; C4-C5-O7-H15 178°,0.00
2,C1-O2-C3-C4 180°; O2-C3-C4-C5 -180°; C3-C4-C5-O6 0°; C4-C5-O7-H15 180°,0.08
3,C1-O2-C3-C4 -176°; O2-C3-C4-C5 60°; C3-C4-C5-O6 -133°; C4-C5-O7-H15 180°,0.60
4,C1-O2-C3-C4 176°; O2-C3-C4-C5 -66°; C3-C4-C5-O6 -139°; C4-C5-O7-H15 -3°; hydrogen bond O7-H···O2 1.82 Å,0.72
5,C1-O2-C3-C4 -79°; O2-C3-C4-C5 -177°; C3-C4-C5-O6 -6°; C4-C5-O7-H15 180°,1.63

15
COCCC(=O)O conformer 1, 0.00 kcal/mol
C 2.0903 -0.3135 1.1393
O 0.7797 0.1496 0.9107
C 0.5682 0.4567 -0.4481
C -0.8996 0.7594 -0.6203
C -1.7361 -0.4842 -0.4794
O -1.3800 -1.5994 -0.7527
O -2.9795 -0.2055 -0.0390
H 2.1822 -0.5156 2.2021
H 2.8308 0.4392 0.8513
H 2.2843 -1.2315 0.5778
H 1.1727 1.3227 -0.7398
H 0.8498 -0.3931 -1.0777
H -1.0876 1.1609 -1.6179
H -1.2266 1.5034 0.1026
H -3.4484 -1.0490 -0.0088

15
COCCC(=O)O conformer 2, 0.08 kcal/mol
C -0.9835 0.4396 -2.4523
O -1.0503 0.5903 -1.0532
C 0.0258 -0.0593 -0.4163
C -0.1280 0.1680 1.0689
C 0.9753 -0.4773 1.8517
O 1.8909 -1.1066 1.3886
O 0.8330 -0.2728 3.1768
H -0.0618 0.8730 -2.8516
H -1.0255 -0.6157 -2.7376
H -1.8371 0.9595 -2.8763
H 0.9816 0.3420 -0.7687
H 0.0184 -1.1304 -0.6435
H -0.1353 1.2347 1.2935
H -1.0813 -0.2270 1.4201
H 1.5776 -0.7181 3.5998

15
COCCC(=O)O conformer 3, 0.60 kcal/mol
C 0.0362 2.2432 0.5511
O 0.5569 0.9628 0.2783
C -0.1719 0.3124 -0.7359
C 0.3895 -1.0849 -0.8817
C 0.2729 -1.8891 0.3842
O 1.1503 -2.5401 0.8831
O -0.9734 -1.8322 0.9045
H 0.0705 2.8806 -0.3376
H 0.6499 2.6835 1.3310
H -0.9995 2.1794 0.8974
H -1.2335 0.2716 -0.4728
H -0.0743 0.8548 -1.6831
H -0.1606 -1.6114 -1.6637
H 1.4402 -1.0531 -1.1552
H -0.9532 -2.3775 1.7005

15
COCCC(=O)O conformer 4, 0.72 kcal/mol
C 1.3248 1.5494 -0.8903
O 0.9169 0.4174 -0.1454
C -0.3947 0.5677 0.3772
C -0.7890 -0.7254 1.0623
C -0.9284 -1.9175 0.1323
O -1.8084 -2.7264 0.2328
O 0.0201 -2.0339 -0.8123
H 0.6572 1.7177 -1.7385
H 1.3322 2.4402 -0.2587
H 2.3293 1.3537 -1.2512
H -1.0892 0.8060 -0.4359
H -0.4111 1.3943 1.0929
H -0.0355 -0.9716 1.8128
H -1.7414 -0.6031 1.5712
H 0.6173 -1.2686 -0.7493

O=C(O)C[C@H](NC(=O)N[C@H]1CCCO1)Oc1cnccc1Cl:

conformer,shape,ΔE (kcal/mol)
1,O1-C2-O3-H23 0°; O1-C2-C4-C5 25°; C2-C4-C5-N6 -173°; C4-C5-N6-C7 125°; C5-N6-C7-O8 -9°; hydrogen bond N6-H···O14 2.01 Å,0.00
2,O1-C2-O3-H23 0°; O1-C2-C4-C5 -35°; C2-C4-C5-N6 58°; C4-C5-N6-C7 119°; C5-N6-C7-O8 4°; hydrogen bond N6-H···O1 2.09 Å,0.38
3,O1-C2-O3-H23 0°; O1-C2-C4-C5 -36°; C2-C4-C5-N6 59°; C4-C5-N6-C7 150°; C5-N6-C7-O8 -14°; hydrogen bond N6-H···O1 2.11 Å,0.78
4,O1-C2-O3-H23 1°; O1-C2-C4-C5 -135°; C2-C4-C5-N6 176°; C4-C5-N6-C7 120°; C5-N6-C7-O8 -5°; hydrogen bond N6-H···O14 2.03 Å,0.81
5,O1-C2-O3-H23 -2°; O1-C2-C4-C5 140°; C2-C4-C5-N6 68°; C4-C5-N6-C7 161°; C5-N6-C7-O8 -15°,2.77